Vibrations, computed (isolated molecules, harmonic)

Nc1cccnc1Cl, C5H5ClN2

Vibrational wavenumbers, cm⁻¹: 145, 267, 274, 341, 395, 454, 467, 544, 568, 589, 695, 747, 808, 854, 924, 982, 1064, 1085, 1134, 1153, 1259, 1298, 1344, 1472, 1495, 1616, 1626, 1662, 3182, 3195, 3214, 3573, 3684
Zero-point energy: 252 kJ/mol
Entropy at 298.15 K (vibrations below 60 cm^-1 counted as 60): 341.9 J/(mol K)
Rotational constants (GHz): 3.002, 1.614, 1.051

C1C[C@@H]2CNCC[C@@H]3NCNC[C@]23NCN1, C11H23N5

Vibrational wavenumbers, cm⁻¹: 61, 101, 128, 152, 188, 224, 238, 255, 261, 296, 306, 336, 354, 380, 387, 432, 457, 479, 507, 513, 560, 614, 663, 697, 712, 721, 773, 800, 829, 843, 868, 879, 896, 910, 914, 950, 961, 968, 988, 1022, 1030, 1045, 1056, 1095, 1102, 1121, 1132, 1141, 1160, 1169, 1175, 1182, 1201, 1210, 1215, 1251, 1253, 1282, 1286, 1292, 1312, 1314, 1330, 1337, 1348, 1357, 1363, 1369, 1378, 1388, 1399, 1404, 1411, 1424, 1431, 1479, 1489, 1491, 1497, 1498, 1501, 1508, 1513, 1516, 1519, 1523, 1527, 1537, 2936, 2957, 2971, 3014, 3017, 3031, 3033, 3037, 3043, 3046, 3051, 3056, 3073, 3080, 3082, 3086, 3098, 3100, 3505, 3512, 3522, 3536, 3556
Zero-point energy: 948 kJ/mol
Entropy at 298.15 K (vibrations below 60 cm^-1 counted as 60): 475.1 J/(mol K)
Rotational constants (GHz): 0.770, 0.509, 0.396

C1C[C@@H]2CNCC[C@H]3NCNC[C@]23NCN1, C11H23N5

Vibrational wavenumbers, cm⁻¹: 76, 109, 142, 174, 179, 239, 261, 280, 289, 325, 334, 347, 359, 392, 416, 428, 452, 468, 516, 542, 554, 567, 617, 638, 690, 707, 745, 814, 833, 840, 863, 882, 892, 906, 921, 937, 966, 986, 1002, 1010, 1029, 1042, 1063, 1084, 1088, 1118, 1122, 1140, 1148, 1157, 1170, 1177, 1194, 1198, 1203, 1227, 1251, 1267, 1280, 1286, 1306, 1318, 1321, 1334, 1359, 1363, 1369, 1383, 1384, 1393, 1400, 1407, 1410, 1414, 1420, 1467, 1483, 1486, 1489, 1493, 1497, 1500, 1504, 1506, 1510, 1515, 1519, 1537, 2935, 2961, 3006, 3011, 3018, 3019, 3027, 3036, 3042, 3045, 3066, 3079, 3082, 3083, 3086, 3089, 3097, 3103, 3496, 3505, 3517, 3533, 3544
Zero-point energy: 948 kJ/mol
Entropy at 298.15 K (vibrations below 60 cm^-1 counted as 60): 467.8 J/(mol K)
Rotational constants (GHz): 0.655, 0.564, 0.388

[O-][N+]#Cc1ccc(C(F)(F)F)cc1, C8H4F3NO

Vibrational wavenumbers, cm⁻¹: 7, 28, 44, 120, 184, 250, 269, 370, 406, 409, 433, 472, 490, 505, 508, 586, 601, 647, 723, 745, 800, 854, 857, 980, 994, 1036, 1088, 1119, 1128, 1185, 1206, 1212, 1312, 1341, 1356, 1428, 1438, 1559, 1615, 1665, 2393, 3206, 3207, 3220, 3221
Zero-point energy: 282 kJ/mol
Entropy at 298.15 K (vibrations below 60 cm^-1 counted as 60): 438.2 J/(mol K)
Rotational constants (GHz): 2.859, 0.316, 0.299

C=C[C@@H](OC)OC=N, C5H9NO2

Vibrational wavenumbers, cm⁻¹: 44, 85, 109, 178, 192, 216, 294, 322, 392, 497, 565, 680, 711, 827, 915, 955, 969, 1012, 1030, 1046, 1079, 1155, 1185, 1210, 1251, 1306, 1313, 1372, 1394, 1407, 1475, 1489, 1498, 1516, 1685, 1707, 3030, 3089, 3100, 3124, 3150, 3155, 3186, 3245, 3541
Zero-point energy: 369 kJ/mol
Entropy at 298.15 K (vibrations below 60 cm^-1 counted as 60): 391.1 J/(mol K)
Rotational constants (GHz): 2.504, 1.721, 1.214

CN(/C=C/[Si](C)(C)C)Cc1ccco1, C11H19NOSi

Vibrational wavenumbers, cm⁻¹: 22, 27, 38, 81, 96, 108, 156, 172, 180, 182, 184, 193, 201, 218, 232, 251, 287, 305, 333, 411, 446, 547, 610, 629, 634, 673, 697, 698, 715, 745, 752, 755, 804, 808, 827, 858, 858, 880, 882, 897, 902, 953, 987, 998, 1030, 1101, 1104, 1149, 1167, 1202, 1218, 1245, 1261, 1284, 1284, 1291, 1316, 1368, 1376, 1415, 1432, 1458, 1460, 1460, 1462, 1471, 1471, 1479, 1487, 1494, 1519, 1548, 1636, 1652, 3002, 3023, 3024, 3025, 3037, 3084, 3087, 3104, 3105, 3107, 3108, 3110, 3111, 3130, 3134, 3146, 3253, 3266, 3294
Zero-point energy: 731 kJ/mol
Entropy at 298.15 K (vibrations below 60 cm^-1 counted as 60): 555.6 J/(mol K)
Rotational constants (GHz): 1.135, 0.270, 0.248